## Deprotonation enthalpies, computed (isolated molecules, 298.15 K, from a machine-learned potential, ±2 kJ/mol)

### CC(=O)Nc1ccc2cc(S)oc2c1

| ion formed | atom | deprotonation enthalpy (kJ/mol) |
| --- | --- | --- |
| CC(=O)Nc1ccc2cc([S-])oc2c1 | S | 1370 |
| CC(=O)[N-]c1ccc2cc(S)oc2c1 | N | 1439 |
| [CH2-]C(=O)Nc1ccc2cc(S)oc2c1 | C | 1523 |

### CC(=O)Nc1ccc2cc([N+](=O)[O-])oc2c1

| ion formed | atom | deprotonation enthalpy (kJ/mol) |
| --- | --- | --- |
| CC(=O)[N-]c1ccc2cc([N+](=O)[O-])oc2c1 | N | 1400 |
| [CH2-]C(=O)Nc1ccc2cc([N+](=O)[O-])oc2c1 | C | 1486 |

### CC(=O)Nc1ccc2ccoc2c1

| ion formed | atom | deprotonation enthalpy (kJ/mol) |
| --- | --- | --- |
| CC(=O)[N-]c1ccc2ccoc2c1 | N | 1451 |
| [CH2-]C(=O)Nc1ccc2ccoc2c1 | C | 1533 |